Distorted molecules, calculated positions (Å), displacements from the relaxed shape (Å), forces (eV/Å, ±0.009) and work on the way back, half of force times distance (eV). Atoms in the order of the SMILES, hydrogens last

## CO[C@H]1C[C@H]1/C=C/N

atom	x (Å)	y (Å)	z (Å)	dx (Å)	dy (Å)	dz (Å)	Fx (eV/Å)	Fy (eV/Å)	Fz (eV/Å)	work (eV)
C1	-2.138	-0.616	0.968	-0.010	0.102	-0.029	5.033	-7.218	6.413	0.486
O2	-1.694	0.548	0.834	0.036	-0.086	-0.042	2.800	7.974	-0.814	0.275
C3	-1.396	1.033	-0.502	-0.023	0.097	-0.070	0.834	-3.361	1.541	0.227
C4	-0.302	2.073	-0.459	0.106	0.024	0.152	-7.831	-6.125	-19.869	1.999
C5	0.043	0.550	-0.947	0.010	-0.073	-0.053	-3.705	5.348	10.952	0.504
C6	0.915	-0.073	0.011	-0.062	-0.033	-0.013	-1.849	2.126	3.696	0.002
C7	1.846	-0.836	-0.416	-0.045	0.088	-0.030	3.294	-3.739	2.781	0.280
N8	2.659	-1.698	0.639	-0.076	-0.029	0.190	0.839	-3.711	-13.002	1.213
H9	-2.854	-0.813	0.419	0.145	0.112	0.050	-7.572	-2.055	-5.137	0.792
H10	-2.329	-0.991	2.035	0.063	-0.108	-0.002	-0.384	1.559	-0.951	0.095
H11	-1.413	-1.474	0.787	-0.096	-0.083	0.076	0.138	0.797	-0.658	0.065
H12	-2.259	0.751	-1.205	-0.082	-0.070	-0.052	1.346	1.429	0.796	0.126
H13	-0.572	2.702	-1.475	-0.029	-0.025	-0.036	1.458	-0.708	3.137	0.069
H14	-0.026	2.359	0.296	0.003	-0.132	-0.004	5.279	5.633	13.931	0.392
H15	0.222	0.326	-1.808	0.086	-0.026	0.129	1.682	-1.814	-9.852	0.540
H16	0.860	0.207	1.158	-0.031	0.007	0.080	-0.181	-0.713	-2.507	0.100
H17	1.900	-1.079	-1.456	-0.077	0.095	-0.019	0.599	-0.529	-0.232	0.046
H18	2.887	-1.259	1.374	0.085	0.039	-0.009	2.032	4.799	6.781	-0.149
H19	3.711	-1.827	-0.015	0.057	-0.013	-0.078	-3.813	0.310	2.996	0.228

Sum of the work: 7.289 eV. Energy above the relaxed shape: 6.959 eV

## O/N=C\OC(F)(F)F

atom	x (Å)	y (Å)	z (Å)	dx (Å)	dy (Å)	dz (Å)	Fx (eV/Å)	Fy (eV/Å)	Fz (eV/Å)	work (eV)
O1	2.328	-0.540	0.064	0.000	0.000	0.000	-0.060	0.090	0.039	0.000
N2	1.711	0.612	0.541	0.000	0.000	0.000	-0.094	-0.177	-0.106	0.000
C3	0.459	0.588	0.355	0.000	0.000	0.000	0.171	0.336	0.198	0.000
O4	-0.173	-0.469	-0.246	0.000	0.000	0.000	-1.256	-1.031	-0.673	0.000
C5	-1.515	-0.340	-0.381	0.000	0.000	0.000	-0.689	-1.652	-0.871	0.000
F6	-2.119	-0.188	0.797	0.000	0.000	0.000	0.070	-0.854	-1.185	0.000
F7	-1.838	0.715	-1.126	0.000	0.000	0.000	-0.122	-1.448	0.088	0.000
F8	-2.105	-1.754	-1.131	-0.136	-0.327	-0.173	1.970	4.722	2.505	1.123
H9	3.249	-0.377	0.274	0.000	0.000	0.000	0.042	0.001	0.005	0.000
H10	-0.134	1.425	0.683	0.000	0.000	0.000	-0.034	0.013	-0.002	0.000

Sum of the work: 1.123 eV. Energy above the relaxed shape: 1.655 eV